**Proton affinities of O=C(O)c1ccc2nc(F)[nH]c2c1 (computed, isolated molecules, 298.15 K, machine-learned potential, ±0.02 eV)**

ion formed: atom, proton affinity (eV)
O=C(O)c1ccc2[nH+]c(F)[nH]c2c1: N, 9.260
OC(=[OH+])c1ccc2nc(F)[nH]c2c1: O, 8.664